Conformers of NS(=O)(=O)[C@@]1(Cl)C[C@H](O[C@@H]2CCOC2)SS1, calculated (isolated molecules, atoms numbered as in the SMILES, hydrogens last, from a machine-learned potential, ±0.1 kcal/mol)

conformer: shape | relative energy (kcal/mol)
- 1: H17-N1-S2-O3 -178°; N1-S2-C5-Cl6 60°; C7-C8-O9-C10 177°; C8-O9-C10-C11 -71° | 0.00
- 2: H17-N1-S2-O3 -134°; N1-S2-C5-Cl6 61°; C7-C8-O9-C10 175°; C8-O9-C10-C11 -81° | 0.37
- 3: H17-N1-S2-O3 135°; N1-S2-C5-Cl6 61°; C7-C8-O9-C10 180°; C8-O9-C10-C11 -150° | 0.74
- 4: H17-N1-S2-O3 -131°; N1-S2-C5-Cl6 71°; C7-C8-O9-C10 166°; C8-O9-C10-C11 -79° | 1.09
- 5: H17-N1-S2-O3 -17°; N1-S2-C5-Cl6 -52°; C7-C8-O9-C10 165°; C8-O9-C10-C11 -79° | 1.59